Enthalpies of isomers, computed (gas phase, 298.15 K)

**C4H7NO2S (±0.18 kcal/mol)**

isomer: relative enthalpy (kcal/mol)
- CS[C@@H]1O[C@H]1C(N)=O: 0.0
- CS[C@@H]1O[C@@H]1C(N)=O: 0.7

**C10H17NO2S (±0.2 kcal/mol)**

- CC(=O)N[C@@H]1CCC[C@@]2(S)C[C@@H](O)[C@@H]12: 0.0
- CC(=O)N[C@@H]1CCC[C@@]2(S)C[C@H](O)[C@@H]12: 0.1
- CC(=O)N[C@@H]1CCC[C@@]2(S)C[C@@H](O)[C@H]12: 9.0
- CC(=O)N[C@@H]1CCC[C@@]2(S)C[C@H](O)[C@H]12: 12.8

**C11H16N4O2S (±0.8 kcal/mol)**

- O=C(Nc1ncc[nH]1)N[C@@H]1COC[C@H]2CCS[C@H]21: 0.0
- CC(=O)N/C(C[C@@H]1CCCCc2nsnc21)=N\O: 31.4
- O=C(N[C@@H]1SCCC[C@H]1CCO)c1nccnn1: 38.2
- COC(=O)[C@@H]1CCC[C@@H](CNc2cncnn2)S1: 38.4
- O=[N+]([O-])[C@@]1(Nc2cnc[nH]2)CS[C@H]2CCCC[C@@H]21: 69.4

**C17H23N3OS2 (±1 kcal/mol)**

- c1nnc2c(n1)SC[C@@H]2CC[C@@H]1C[C@@H]2[C@H]3CCCC[C@H]3O[C@@H]2S1: 0.0
- C=C[C@@H]1CC[C@@](/C=C/c2nsc(SC)c2NC)(C(N)=O)[C@H]2C[C@@H]12: 18.8
- CCO[C@@H](Nc1cncs1)[N@@]1C[C@@H]1[C@H](Cc1ccccc1)SC: 22.4